**Isomers, computed (gas phase, 298.15 K)**

C18H16 (±0.8 kcal/mol)

isomer,enthalpy above the lowest of these (kcal/mol)
c1ccc([C@H]2C=C[C@H](c3ccccc3)C=C2)cc1,30.6
CCc1ccc2cccc(-c3ccccc3)c2c1,0.0

C8H10O3S (±0.2 kcal/mol)

isomer,enthalpy above the lowest of these (kcal/mol)
C=C[C@@H](C=O)S/C=C/CC(=O)O,0.7
C=C[C@@H](C=O)S/C=C\CC(=O)O,0.0